## Calculated enthalpies of isomers (isolated molecules, 298.15 K, from a machine-learned potential, ±1.8 kJ/mol)

### C4H6N2O

isomer	enthalpy above the lowest of these (kJ/mol)
N#CCCC(=N)O	0
COc1ncc[nH]1	26
COc1cnc[nH]1	54
NNc1ccco1	155

### C10H12O2

isomer	enthalpy above the lowest of these (kJ/mol)
O=C(CO)CCc1ccccc1	0
COCC(=O)Cc1ccccc1	57
C=CC/C(O)=C/C(=O)CC#CC	207
C=CCCC(=O)/C=C(\O)C#CC	213
CC#C/C(O)=C/C(=O)CC1CC1	241